**Tautomers (calculated, isolated molecules, 298.15 K, machine-learned potential, ±0.5 kcal/mol)**

tautomer A	tautomer B	ΔH (A to B) (kcal/mol)	ΔG (A to B) (kcal/mol)	B at equilibrium (%)
NC(O)=C1C=C(O)N([N+](=O)[O-])CC1	NC(=O)C1CCN([N+](=O)[O-])C(=O)C1	-28.4	-28.5	>99
NC(O)=C1CCN([N+](=O)[O-])C(=O)C1	NC(=O)C1CCN([N+](=O)[O-])C(=O)C1	-22.5	-22.3	>99
NC(=O)C1C=C(O)N([N+](=O)[O-])CC1	NC(=O)C1CCN([N+](=O)[O-])C(=O)C1	-10.9	-11.1	>99
N=C(O)C1C=C(O)N([N+](=O)[O-])CC1	NC(=O)C1CCN([N+](=O)[O-])C(=O)C1	-22.8	-23.4	>99
C=C(O)N(C=O)COC(=O)C1(Cl)OC1SCN	CC(=O)N(C=O)COC(=O)C1(Cl)OC1SCN	-24.2	-24.1	>99
N#CC1C=C(O)N(C=O)C1	N#CC1CC(=O)N(C=O)C1	-19.2	-19.6	>99
CC(=O)OC1=CSCC1=O	CC(=O)Oc1cscc1O	-1.1	-0.7	77
C=C(O)OC1=CSCC1=O	CC(=O)Oc1cscc1O	-25.6	-26.4	>99
C=C(O)Oc1cscc1O	CC(=O)Oc1cscc1O	-26.2	-26.4	>99
C=CCC(O)CC(O)=CC(N)=O	C=CCC(O)CC(=O)CC(N)=O	0.9	0.0	48
C=CCC(O)C=C(O)CC(=N)O	C=CCC(O)CC(=O)CC(N)=O	-20.8	-21.3	>99
C=CCC(O)CC(=O)CC(=N)O	C=CCC(O)CC(=O)CC(N)=O	-13.7	-13.6	>99
C=CCC(O)CC(O)=CC(=N)O	C=CCC(O)CC(=O)CC(N)=O	-16.6	-17.0	>99
N#Cc1ccc(CSC(O)=CC2CO2)cc1	N#Cc1ccc(CSC(=O)CC2CO2)cc1	-13.3	-14.0	>99
CS(=O)(=O)C1CC(=O)N(C(=N)O)C1	CS(=O)(=O)C1CC(=O)N(C(N)=O)C1	-15.0	-15.4	>99
CS(=O)(=O)C1C=C(O)N(C(N)=O)C1	CS(=O)(=O)C1CC(=O)N(C(N)=O)C1	-20.1	-19.8	>99
CS(=O)(=O)C1C=C(O)N(C(=N)O)C1	CS(=O)(=O)C1CC(=O)N(C(N)=O)C1	-39.7	-39.5	>99
C=CC1CCCC(C(=C)O)O1	C=CC1CCCC(C(C)=O)O1	-11.0	-11.5	>99
C=CC1CCCC(=C(C)O)O1	C=CC1CCCC(C(C)=O)O1	-8.0	-8.2	>99